# Bond lengths and angles, computed (gas phase, atoms numbered as in the SMILES, hydrogens last)

## O/N=C\Oc1nnsn1

bond: length (Å)
O1-N2: 1.391
N2=C3: 1.267
C3-O4: 1.369
O4-C5: 1.337
C5:N6: 1.369
N6:N7: 1.290
N7:S8: 1.656
S8:N9: 1.621
N9:C5: 1.311

angle: value (degrees)
O1-N2-C3: 112.1
N2-C3-O4: 122.1
C3-O4-C5: 117.1
O4-C5-N6: 116.1
O4-C5-N9: 125.2
N6-C5-N9: 118.6
C5-N6-N7: 110.2
N6-N7-S8: 109.6
N7-S8-N9: 96.4
S8-N9-C5: 105.1

## CC(C)N1C=CCC1

bond: length (Å)
C1-C2: 1.521
C2-C3: 1.521
C2-N4: 1.462
N4-C5: 1.406
C5=C6: 1.338
C6-C7: 1.506
C7-C8: 1.531
C8-N4: 1.473

angle: value (degrees)
C1-C2-C3: 109.7
C1-C2-N4: 109.6
C3-C2-N4: 111.0
C2-N4-C5: 117.9
C2-N4-C8: 114.8
C5-N4-C8: 104.5
N4-C5-C6: 113.4
C5-C6-C7: 108.4
C6-C7-C8: 101.1
C7-C8-N4: 104.5

## CP(C)[C@@H]1CCCCC[C@@H]1NC(=O)N1CCCC1

bond: length (Å)
C1-P2: 1.836
P2-C3: 1.838
P2-C4: 1.864
C4-C5: 1.535
C5-C6: 1.532
C6-C7: 1.530
C7-C8: 1.529
C8-C9: 1.527
C9-C10: 1.535
C10-N11: 1.460
N11-C12: 1.378
C12=O13: 1.226
C12-N14: 1.360
N14-C15: 1.457
C15-C16: 1.524
C16-C17: 1.528
C17-C18: 1.528
C10-C4: 1.533
C18-N14: 1.457

angle: value (degrees)
C1-P2-C3: 98.7
C1-P2-C4: 100.6
C3-P2-C4: 99.3
P2-C4-C5: 109.3
P2-C4-C10: 110.3
C5-C4-C10: 115.4
C4-C5-C6: 113.3
C5-C6-C7: 115.1
C6-C7-C8: 115.2
C7-C8-C9: 115.4
C8-C9-C10: 114.6
C9-C10-N11: 110.4
C9-C10-C4: 115.3
N11-C10-C4: 109.9

## N[C@@H](C(=O)NC[N+](=O)[O-])C1CC1

bond: length (Å)
N1-C2: 1.467
C2-C3: 1.526
C3=O4: 1.216
C3-N5: 1.365
N5-C6: 1.402
C6-N7: 1.529
N7=O8: 1.218
N7-O9: 1.216
C2-C10: 1.513
C10-C11: 1.505
C11-C12: 1.504
C12-C10: 1.498

angle: value (degrees)
N1-C2-C3: 110.6
N1-C2-C10: 109.1
C3-C2-C10: 112.1
C2-C3-O4: 122.6
C2-C3-N5: 114.8
O4-C3-N5: 122.7
C3-N5-C6: 120.5
N5-C6-N7: 113.2
C6-N7-O8: 114.8
C6-N7-O9: 119.0
O8-N7-O9: 126.2
C2-C10-C11: 121.2
C2-C10-C12: 123.6
C11-C10-C12: 60.1